## Enthalpies of isomers of C11H10ClNO3 (calculated, isolated molecules, 298.15 K, from a machine-learned potential, ±1.1 kJ/mol)

| isomer | ΔH relative to the lowest isomer listed (kJ/mol) |
| --- | --- |
| O=C(/C=C\CCl)Cc1ccc([N+](=O)[O-])cc1 | 6.4 |
| O=C(/C=C/CCl)Cc1ccc([N+](=O)[O-])cc1 | 0.0 |